## Isomers (computed, isolated molecules, 298.15 K, from a machine-learned potential, ±0.011 eV)

### C12H20Si

isomer	enthalpy above the lowest of these (eV)
C[Si](C)(C)/C=C/C=C\C=C\C1CC1	0.061
C[Si](C)(C)/C=C/C=C\C=C/C1CC1	0.110
C[Si](C)(C)/C=C/C=C/C=C/C1CC1	0.000
C[Si](C)(C)/C=C/C=C/C=C\C1CC1	0.064

### C9H15NO5

isomer	enthalpy above the lowest of these (eV)
O=C(O)OC[C@@H]1CCCN[C@H](C(=O)O)C1	0.000
O=C(O)OC[C@@H]1CCCN[C@@H](C(=O)O)C1	0.002

### C15H25N3O4

isomer	enthalpy above the lowest of these (eV)
C[C@@H]1CC[C@@H]2CCN[C@H](NC(=O)N[C@H]3CO[C@H](C(=O)O)C3)[C@@H]21	0.264
C[C@@H]1CC[C@@H]2CCN[C@@H](NC(=O)N[C@H]3CO[C@H](C(=O)O)C3)[C@H]21	0.051
C[C@@H]1CC[C@@H]2CCN[C@H](NC(=O)N[C@H]3CO[C@@H](C(=O)O)C3)[C@H]21	0.000
C[C@@H]1CC[C@@H]2CCN[C@H](NC(=O)N[C@H]3CO[C@H](C(=O)O)C3)[C@H]21	0.041